Bonds broken and formed, calculated (isolated molecules, 298.15 K, bond dissociation enthalpies in kJ/mol, ±2 kJ/mol):

N#Cc1cccc2ccc(C(F)(F)F)cc12 + C (methane) → Cc1cccc2ccc(C(F)(F)F)cc12 + C#N (hydrogen cyanide): ΔH 33.4 kJ/mol
  broken: C-C in N#Cc1cccc2ccc(C(F)(F)F)cc12 559.4, C-H in C (methane) 438.0
  formed: C-C in Cc1cccc2ccc(C(F)(F)F)cc12 435.7, C-H in C#N (hydrogen cyanide) 528.3

C#CC1CCC(OC(C)=O)CC1CC + OO (hydrogen peroxide) → CCC1CC(OC(C)=O)CCC1O + C#CO (hydroxyacetylene): ΔH -180.0 kJ/mol
  broken: C-C in C#CC1CCC(OC(C)=O)CC1CC 522.8, O-O in OO (hydrogen peroxide) 209.5
  formed: C-O in CCC1CC(OC(C)=O)CCC1O 400.0, C-O in C#CO (hydroxyacetylene) 512.3

COC(=O)c1cccc(C#N)n1 + [H][H] (hydrogen) → C (methane) + N#Cc1cccc(C(=O)O)n1: ΔH -103.0 kJ/mol
  broken: C-O in COC(=O)c1cccc(C#N)n1 372.9, H-H in [H][H] (hydrogen) 435.4
  formed: C-H in C (methane) 438.0, O-H in N#Cc1cccc(C(=O)O)n1 473.3

OCC1CCCC(C(F)(F)F)C1 + OO (hydrogen peroxide) → O (water) + OCC1CC(C(F)(F)F)CCC1O: ΔH -278.1 kJ/mol
  broken: H-C in OCC1CCCC(C(F)(F)F)C1 417.0, O-O in OO (hydrogen peroxide) 209.5
  formed: H-O in O (water) 496.4, C-O in OCC1CC(C(F)(F)F)CCC1O 408.2

C#CCCC(C)Cl + [H][H] (hydrogen) → C (methane) + C#CCCCCl: ΔH -38.9 kJ/mol
  broken: C-C in C#CCCC(C)Cl 374.5, H-H in [H][H] (hydrogen) 435.4
  formed: C-H in C (methane) 438.0, C-H in C#CCCCCl 410.8

COC(=O)CC1CCCCCC1 + Cl (hydrogen chloride) → ClC1CCCCCC1 + COC(C)=O (methyl acetate): ΔH 15.7 kJ/mol
  broken: C-C in COC(=O)CC1CCCCCC1 344.9, Cl-H in Cl (hydrogen chloride) 431.1
  formed: C-Cl in ClC1CCCCCC1 348.2, C-H in COC(C)=O (methyl acetate) 412.1

CC(=O)OCCc1ccc([N+](=O)[O-])cc1 + F (hydrogen fluoride) → CC(=O)F + O=[N+]([O-])c1ccc(CCO)cc1: ΔH 38.2 kJ/mol
  broken: C-O in CC(=O)OCCc1ccc([N+](=O)[O-])cc1 419.2, F-H in F (hydrogen fluoride) 570.3
  formed: C-F in CC(=O)F 509.2, O-H in O=[N+]([O-])c1ccc(CCO)cc1 442.1